**Bond lengths and angles of CC(=O)NC/C=C/Cc1ccccc1, calculated (isolated molecules, atoms numbered as in the SMILES, hydrogens last)**

{"bond": "C1-C2", "length_angstrom": 1.509}
{"bond": "C2=O3", "length_angstrom": 1.219}
{"bond": "C2-N4", "length_angstrom": 1.360}
{"bond": "N4-C5", "length_angstrom": 1.452}
{"bond": "C5-C6", "length_angstrom": 1.498}
{"bond": "C6=C7", "length_angstrom": 1.333}
{"bond": "C7-C8", "length_angstrom": 1.500}
{"bond": "C8-C9", "length_angstrom": 1.510}
{"bond": "C9:C10", "length_angstrom": 1.396}
{"bond": "C10:C11", "length_angstrom": 1.389}
{"bond": "C11:C12", "length_angstrom": 1.392}
{"bond": "C12:C13", "length_angstrom": 1.389}
{"bond": "C13:C14", "length_angstrom": 1.392}
{"bond": "C14:C9", "length_angstrom": 1.392}

{"angle": "C1-C2-O3", "value_degrees": 121.9}
{"angle": "C1-C2-N4", "value_degrees": 115.6}
{"angle": "O3-C2-N4", "value_degrees": 122.5}
{"angle": "C2-N4-C5", "value_degrees": 121.5}
{"angle": "N4-C5-C6", "value_degrees": 112.1}
{"angle": "C5-C6-C7", "value_degrees": 123.6}
{"angle": "C6-C7-C8", "value_degrees": 124.6}
{"angle": "C7-C8-C9", "value_degrees": 111.5}
{"angle": "C8-C9-C10", "value_degrees": 120.1}
{"angle": "C8-C9-C14", "value_degrees": 121.2}
{"angle": "C10-C9-C14", "value_degrees": 118.7}
{"angle": "C9-C10-C11", "value_degrees": 120.7}
{"angle": "C10-C11-C12", "value_degrees": 120.1}
{"angle": "C11-C12-C13", "value_degrees": 119.6}